Enthalpies of homolysis, computed (isolated molecules, 298.15 K, ±2 kJ/mol)

**C=Cc1nc(CN)cc(CO)n1**

bond	radicals formed	enthalpy of homolysis (kJ/mol)
C-C	vinyl radical, [CH]=C + NCc1cc(CO)n[c]n1	481
C-C	C=Cc1n[c]cc(CO)n1 + [CH2]N	389
C-N	[CH2]c1cc(CO)nc(C=C)n1 + amino radical, [NH2]	319
C-C	C=Cc1n[c]cc(CN)n1 + [CH2]O	407
C-O	[CH2]c1cc(CN)nc(C=C)n1 + hydroxyl radical, [OH]	358
C-H	[CH]=Cc1nc(CN)cc(CO)n1 + hydrogen atom, [H]	471
C-H	C=[C]c1nc(CN)cc(CO)n1 + hydrogen atom, [H]	470
C-H	C=Cc1nc([CH]N)cc(CO)n1 + hydrogen atom, [H]	333
N-H	C=Cc1nc(C[NH])cc(CO)n1 + hydrogen atom, [H]	417
C-H	C=Cc1nc(CN)[c]c(CO)n1 + hydrogen atom, [H]	481
C-H	C=Cc1nc([CH]O)cc(CN)n1 + hydrogen atom, [H]	332
O-H	C=Cc1nc(CN)cc(C[O])n1 + hydrogen atom, [H]	447

**C=Cc1nc(N)cc(C(C)C)n1**

bond	radicals formed	enthalpy of homolysis (kJ/mol)
C-C	vinyl radical, [CH]=C + CC(C)c1cc(N)n[c]n1	477
C-N	C=Cc1n[c]cc(C(C)C)n1 + amino radical, [NH2]	446
C-C	C=Cc1n[c]cc(N)n1 + isopropyl radical, C[CH]C	412
C-C	C=Cc1nc(N)cc([CH]C)n1 + methyl radical, [CH3]	328
C-H	[CH]=Cc1nc(N)cc(C(C)C)n1 + hydrogen atom, [H]	470
C-H	C=[C]c1nc(N)cc(C(C)C)n1 + hydrogen atom, [H]	469
N-H	C=Cc1nc([NH])cc(C(C)C)n1 + hydrogen atom, [H]	418
C-H	C=Cc1nc(N)[c]c(C(C)C)n1 + hydrogen atom, [H]	478
C-H	C=Cc1nc(N)cc([C](C)C)n1 + hydrogen atom, [H]	365
C-H	[CH2]C(C)c1cc(N)nc(C=C)n1 + hydrogen atom, [H]	430

**CC(=O)Nc1cc(C#N)nc(N)n1**

bond	radicals formed	enthalpy of homolysis (kJ/mol)
C-C	methyl radical, [CH3] + N#Cc1cc(N[C]=O)nc(N)n1	375
C-N	acetyl radical, C[C]=O + N#Cc1cc([NH])nc(N)n1	385
C-N	CC([NH])=O + N#Cc1c[c]nc(N)n1	469
C-C	CC(=O)Nc1c[c]nc(N)n1 + [C]#N	524
C-N	CC(=O)Nc1cc(C#N)n[c]n1 + amino radical, [NH2]	472
C-H	[CH2]C(=O)Nc1cc(C#N)nc(N)n1 + hydrogen atom, [H]	410
N-H	CC(=O)[N]c1cc(C#N)nc(N)n1 + hydrogen atom, [H]	459
C-H	CC(=O)Nc1[c]c(C#N)nc(N)n1 + hydrogen atom, [H]	492
N-H	CC(=O)Nc1cc(C#N)nc([NH])n1 + hydrogen atom, [H]	442

**CC(=O)Nc1cc(C(C)=O)nc(C)n1**

bond	radicals formed	enthalpy of homolysis (kJ/mol)
C-C	methyl radical, [CH3] + CC(=O)c1cc(N[C]=O)nc(C)n1	373
C-N	acetyl radical, C[C]=O + CC(=O)c1cc([NH])nc(C)n1	380
C-N	CC([NH])=O + CC(=O)c1c[c]nc(C)n1	465
C-C	CC(=O)Nc1c[c]nc(C)n1 + acetyl radical, C[C]=O	385
C-C	CC(=O)Nc1cc([C]=O)nc(C)n1 + methyl radical, [CH3]	370
C-C	CC(=O)Nc1cc(C(C)=O)n[c]n1 + methyl radical, [CH3]	431
C-H	[CH2]C(=O)Nc1cc(C(C)=O)nc(C)n1 + hydrogen atom, [H]	410
N-H	CC(=O)[N]c1cc(C(C)=O)nc(C)n1 + hydrogen atom, [H]	443
C-H	CC(=O)Nc1[c]c(C(C)=O)nc(C)n1 + hydrogen atom, [H]	488
C-H	[CH2]C(=O)c1cc(NC(C)=O)nc(C)n1 + hydrogen atom, [H]	399
C-H	[CH2]c1nc(NC(C)=O)cc(C(C)=O)n1 + hydrogen atom, [H]	388